## Calculated conformers of O=C(Cl)c1nnno1 (gas phase, atoms numbered as in the SMILES, hydrogens last, machine-learned potential, ±0.4 kJ/mol)

| conformer | shape | energy above the lowest (kJ/mol) |
| --- | --- | --- |
| 1 | O1-C2-C4-N5 180° | 0.0 |
| 2 | O1-C2-C4-N5 -1° | 3.7 |